Torsional energies, calculated (isolated molecules, the rest relaxed at each angle, atoms numbered as in the SMILES, hydrogens last, machine-learned potential, ±0.004 eV)

C#C[C@@H]1C=C(c2ccc(F)cc2)C1

C4-C5-C6-C7 angle (degrees)	torsional energy (eV)
-150	0.033
-120	0.121
-90	0.178
-60	0.122
-30	0.035
0	0.000
30	0.034
60	0.121
90	0.178
120	0.122
150	0.035
180	0.000

CP(C)[C@@H]1O[C@@H]1C=O

O5-C6-C7-O8 angle (degrees)	torsional energy (eV)
-150	0.093
-120	0.177
-90	0.224
-60	0.240
-30	0.212
0	0.167
30	0.198
60	0.249
90	0.195
120	0.070
150	0.003
180	0.016

O=C=NCF

C2-N3-C4-F5 angle (degrees)	torsional energy (eV)
-150	0.053
-120	0.041
-90	0.024
-60	0.008
-30	0.001
0	0.000
30	0.001
60	0.008
90	0.024
120	0.041
150	0.053
180	0.056

Cc1ccc(Oc2ccccc2)cc1

C5-O6-C7-C8 angle (degrees)	torsional energy (eV)
-150	0.000
-120	0.008
-90	0.013
-60	0.007
-30	0.000
0	0.003
30	0.000
60	0.007
90	0.013
120	0.008
150	0.000
180	0.003

N#CCCO

C2-C3-C4-O5 angle (degrees)	torsional energy (eV)
-150	0.065
-120	0.144
-90	0.073
-60	0.034
-30	0.155
0	0.261
30	0.155
60	0.034
90	0.073
120	0.144
150	0.065
180	0.000